# Conformers of C/C=C/S, computed (gas phase, atoms numbered as in the SMILES, hydrogens last, machine-learned potential, ±0.1 kcal/mol)

conformer  shape              ΔE (kcal/mol)
1          C2-C3-S4-H10 0°    0.00
2          C2-C3-S4-H10 178°  0.29

10
C/C=C/S conformer 1, 0.00 kcal/mol
C 0.2299 -1.1658 0.8986
C -0.3066 0.0112 0.1470
C 0.3874 0.6665 -0.7842
S -0.1359 2.0538 -1.7225
H 1.2408 -1.4082 0.5758
H 0.2527 -0.9680 1.9707
H -0.3963 -2.0456 0.7471
H -1.3138 0.3363 0.3846
H 1.3948 0.3604 -1.0390
H -1.3530 2.1593 -1.1781

10
C/C=C/S conformer 2, 0.29 kcal/mol
C -0.8427 0.5810 1.1708
C 0.3315 -0.0226 0.4686
C 0.3412 -0.3100 -0.8330
S 1.7376 -1.0132 -1.6417
H -1.6699 0.7415 0.4816
H -1.1905 -0.0659 1.9768
H -0.5801 1.5399 1.6185
H 1.2148 -0.2308 1.0632
H -0.5226 -0.1152 -1.4543
H 1.1808 -1.1046 -2.8506